**Geometry and vibrations (computed, isolated molecules, Å, at the energy minimum)**

O=C(N[C@H]1CCC[C@H]2NCO[C@H]21)N[C@H]1CSCC[C@H]1F, C13H22FN3O2S:

Vibrational wavenumbers, cm⁻¹: 16, 21, 45, 63, 67, 80, 102, 130, 173, 186, 200, 220, 244, 254, 259, 298, 333, 343, 358, 368, 401, 427, 457, 512, 546, 572, 606, 608, 655, 672, 692, 697, 740, 756, 778, 780, 801, 808, 842, 872, 878, 887, 935, 938, 942, 957, 967, 970, 1021, 1029, 1040, 1070, 1076, 1086, 1095, 1116, 1120, 1124, 1128, 1144, 1174, 1180, 1195, 1208, 1208, 1230, 1243, 1255, 1272, 1279, 1293, 1317, 1319, 1325, 1333, 1342, 1352, 1363, 1363, 1373, 1387, 1389, 1393, 1394, 1402, 1409, 1415, 1469, 1473, 1478, 1479, 1496, 1503, 1512, 1523, 1533, 1553, 1750, 3028, 3035, 3041, 3043, 3046, 3048, 3050, 3062, 3065, 3080, 3087, 3091, 3095, 3096, 3105, 3107, 3121, 3124, 3135, 3509, 3581, 3602
Zero-point energy: 9.847 eV
Entropy at 298.15 K (vibrations below 60 cm^-1 counted as 60): 588.6 J/(mol K)
Rotational constants (GHz): 0.843, 0.119, 0.112

42
C13H22FN3O2S
H -2.744 -1.875 1.115
H 1.413 3.293 -2.807
H -3.420 -6.100 0.714
H -1.477 -2.655 -0.826
H 1.265 0.154 0.863
C -2.670 -5.341 0.927
H 3.000 3.834 -0.451
O 2.503 1.289 -0.858
H -0.275 4.741 0.814
H -4.070 -3.868 1.635
H 0.272 -1.848 1.397
C -3.285 -3.950 0.882
C -0.473 -0.500 0.074
H -2.253 -5.545 1.913
F -1.752 -3.025 2.430
C 0.325 1.791 0.014
H -0.420 4.076 -1.436
C 0.634 4.268 0.441
N 0.338 0.471 0.621
C 0.593 4.291 -1.093
C -0.336 -4.173 0.178
C -1.090 -2.852 0.172
H 0.482 -4.128 -0.537
C -2.270 -2.856 1.134
H 0.842 5.285 -1.465
S -1.383 -5.555 -0.321
N -0.167 -1.778 0.492
H -0.700 1.972 -0.305
N 2.931 3.490 -1.402
H 0.784 1.206 -2.006
H 0.081 -4.371 1.167
H 1.458 4.885 0.802
O -1.381 -0.260 -0.704
C 1.225 1.822 -1.218
H 1.795 2.637 1.300
C 3.477 2.159 -1.438
H 4.399 2.074 -0.869
H 3.647 1.867 -2.477
C 0.760 2.846 1.020
H -3.737 -3.776 -0.096
H 0.163 2.743 1.925
C 1.516 3.265 -1.722

O=C(N[C@H]1CSCCCN1)c1ccc2ncccc2c1, C15H17N3OS:

Vibrational wavenumbers, cm⁻¹: 21, 28, 49, 59, 89, 105, 152, 177, 189, 212, 250, 262, 284, 298, 338, 374, 401, 424, 465, 478, 483, 496, 533, 538, 579, 617, 631, 638, 642, 688, 729, 762, 781, 784, 802, 808, 828, 837, 846, 872, 904, 907, 919, 944, 971, 975, 996, 998, 1007, 1040, 1046, 1064, 1075, 1112, 1128, 1139, 1160, 1176, 1191, 1210, 1245, 1247, 1258, 1273, 1287, 1294, 1301, 1341, 1344, 1356, 1378, 1384, 1394, 1413, 1431, 1450, 1458, 1488, 1493, 1496, 1502, 1507, 1531, 1548, 1615, 1639, 1670, 1717, 2962, 3039, 3056, 3070, 3085, 3090, 3094, 3110, 3136, 3164, 3170, 3180, 3203, 3209, 3217, 3532, 3580
Zero-point energy: 8.274 eV
Entropy at 298.15 K (vibrations below 60 cm^-1 counted as 60): 554.4 J/(mol K)
Rotational constants (GHz): 0.632, 0.155, 0.137

37
C15H17N3OS
C -1.403 4.568 -2.527
C -0.175 5.267 -2.563
C -0.152 -1.851 2.000
H 2.845 4.021 -0.459
H -2.420 2.883 -1.684
H -0.084 6.154 -3.179
H -1.780 -4.837 -0.752
C 1.105 -3.166 0.324
C -0.383 1.886 -0.175
S -2.126 -2.643 0.132
H -2.261 -2.001 2.354
O 1.682 0.179 2.246
C -0.372 3.033 -1.003
C 1.919 2.302 0.427
H -1.306 1.326 -0.090
H -0.955 -3.584 -1.670
N 0.974 -2.710 1.705
H -0.743 -0.599 0.409
C 0.811 3.805 -1.107
H 2.133 -3.503 0.212
H 2.779 1.994 1.004
H 0.954 -2.358 -0.406
H -2.239 4.922 -3.113
H -0.020 -4.877 0.934
C 0.166 -4.331 0.009
H -1.437 -3.556 2.265
C -1.501 3.451 -1.744
C 0.743 1.517 0.522
H 0.668 -5.027 -0.667
N 0.897 4.918 -1.889
C -1.492 -2.564 1.825
C -1.147 -3.956 -0.664
H 1.807 -2.205 1.979
H -0.050 -1.582 3.051
C 0.796 0.316 1.413
N -0.188 -0.604 1.250
C 1.955 3.414 -0.370

O=C(N[C@H]1CSc2ccccc2C1)c1ccccc1, C16H15NOS:

Vibrational wavenumbers, cm⁻¹: 20, 29, 57, 59, 92, 124, 160, 198, 232, 253, 281, 315, 334, 392, 410, 422, 438, 447, 480, 505, 511, 534, 541, 625, 671, 682, 697, 703, 717, 720, 752, 758, 814, 823, 864, 865, 872, 906, 943, 948, 962, 972, 996, 996, 1012, 1018, 1048, 1055, 1078, 1091, 1097, 1103, 1150, 1161, 1174, 1176, 1183, 1201, 1214, 1256, 1279, 1284, 1303, 1317, 1329, 1345, 1353, 1380, 1401, 1467, 1475, 1480, 1488, 1516, 1521, 1549, 1614, 1629, 1643, 1652, 1724, 3027, 3064, 3083, 3099, 3123, 3170, 3176, 3179, 3188, 3194, 3197, 3207, 3208, 3214, 3594
Zero-point energy: 7.477 eV
Entropy at 298.15 K (vibrations below 60 cm^-1 counted as 60): 530.1 J/(mol K)
Rotational constants (GHz): 0.558, 0.209, 0.199

34
C16H15NOS
H -0.333 -2.092 -2.972
H -0.445 -2.944 -0.661
H -3.700 3.056 -0.723
O -1.616 -1.880 1.301
H -2.655 -0.224 2.822
C -2.403 0.303 0.773
H -4.520 3.438 1.579
H 3.255 1.498 -2.433
C -3.929 2.562 1.354
C 2.312 -0.102 -1.358
C 0.099 -2.019 -0.850
H 1.225 -2.795 -2.504
C 3.208 0.964 -1.493
C 3.962 0.638 0.764
C 0.525 -1.985 -2.309
C 4.029 1.333 -0.441
H -2.370 1.062 -1.247
H -4.003 1.800 3.360
H 4.594 0.918 1.593
C -2.884 0.512 2.064
H 0.978 -2.003 1.095
S 1.280 -0.407 -2.759
C -3.465 2.350 0.061
C 1.320 -1.992 0.061
C -3.639 1.640 2.355
C -2.702 1.225 -0.230
H -0.638 -0.057 -1.062
H 4.717 2.158 -0.560
H 3.009 -0.956 1.829
C 2.235 -0.813 -0.155
N -0.814 -0.926 -0.584
C -1.585 -0.928 0.535
C 3.072 -0.417 0.892
H 1.881 -2.919 -0.096

O=C(N[C@H]1CSc2ncnc(B(O)O)c2C1)[C@H]1CCCCNC1, C14H21BN4O3S:

Vibrational wavenumbers, cm⁻¹: 6, 21, 31, 38, 56, 64, 92, 108, 143, 154, 175, 183, 208, 218, 255, 266, 276, 296, 312, 334, 338, 357, 381, 406, 444, 451, 473, 492, 498, 514, 529, 530, 535, 591, 603, 697, 700, 707, 740, 742, 761, 769, 798, 801, 825, 839, 850, 882, 898, 911, 933, 934, 966, 971, 983, 1017, 1027, 1047, 1055, 1076, 1081, 1094, 1099, 1122, 1148, 1152, 1172, 1190, 1200, 1201, 1207, 1228, 1251, 1260, 1262, 1272, 1296, 1304, 1321, 1332, 1340, 1344, 1357, 1370, 1374, 1384, 1397, 1399, 1406, 1412, 1428, 1458, 1473, 1483, 1484, 1486, 1488, 1494, 1505, 1510, 1523, 1534, 1564, 1589, 1729, 2962, 3006, 3025, 3035, 3036, 3038, 3041, 3055, 3066, 3067, 3072, 3081, 3083, 3086, 3126, 3137, 3190, 3564, 3610, 3725, 3847
Zero-point energy: 9.911 eV
Entropy at 298.15 K (vibrations below 60 cm^-1 counted as 60): 635.6 J/(mol K)
Rotational constants (GHz): 0.330, 0.142, 0.124

44
C14H21BN4O3S
B 4.081 -0.449 1.403
N 3.375 1.477 2.707
H 0.631 3.361 -2.577
C -4.041 -2.609 -0.366
O 4.620 -0.912 2.554
H -2.280 -1.714 2.340
C -4.149 -1.207 -0.966
C 3.306 0.939 1.468
N 0.073 1.129 -1.166
H -3.183 -3.652 1.298
C 1.344 1.488 -1.758
C 2.090 2.838 0.745
C -0.441 -0.123 -1.300
H -4.887 -1.227 -1.770
C 1.429 2.994 -1.933
H -5.007 -3.115 -0.414
N 2.151 3.364 1.970
O 4.220 -1.137 0.242
H 3.444 1.143 -1.510
H -4.514 -0.503 -0.215
H -3.362 -3.197 -0.988
H -0.370 1.782 -0.540
C 2.785 2.650 2.892
N -2.610 -1.598 1.394
H 2.386 3.260 -2.377
H 1.383 1.016 -2.740
C -1.732 -0.386 -0.554
O 0.112 -0.978 -1.975
H 4.434 -0.269 3.253
H 2.826 3.073 3.887
H -2.023 0.504 0.010
C 2.524 0.965 -0.947
C 2.640 1.585 0.423
H -4.432 -2.491 1.747
H 4.721 -1.946 0.372
C -3.576 -2.648 1.089
C -1.481 -1.492 0.480
H -3.016 0.174 -2.169
S 1.221 3.879 -0.368
H -0.593 -1.224 1.057
H -1.251 -2.431 -0.035
C -2.831 -0.717 -1.564
H -2.445 -1.482 -2.243
H 2.428 -0.113 -0.856

O=C(N[C@H]1Cc2[nH]cnc2N1)[C@H]1CCCSCC1, C12H18N4OS:

Vibrational wavenumbers, cm⁻¹: 12, 24, 48, 58, 87, 134, 166, 168, 192, 208, 225, 258, 279, 290, 346, 367, 373, 450, 467, 476, 489, 512, 533, 643, 649, 673, 684, 699, 724, 737, 765, 768, 781, 798, 831, 843, 869, 901, 935, 955, 968, 986, 989, 1020, 1034, 1046, 1054, 1091, 1100, 1113, 1137, 1142, 1164, 1187, 1214, 1226, 1238, 1245, 1247, 1273, 1291, 1313, 1324, 1335, 1350, 1359, 1361, 1374, 1380, 1384, 1394, 1412, 1437, 1463, 1469, 1474, 1485, 1492, 1495, 1499, 1518, 1539, 1658, 1720, 3019, 3032, 3034, 3035, 3044, 3046, 3050, 3065, 3077, 3084, 3094, 3099, 3108, 3116, 3267, 3546, 3639, 3683
Zero-point energy: 8.274 eV
Entropy at 298.15 K (vibrations below 60 cm^-1 counted as 60): 544.3 J/(mol K)
Rotational constants (GHz): 0.906, 0.155, 0.148

36
C12H18N4OS
H -1.519 -1.135 -4.707
H -0.780 -1.547 3.525
H 1.129 2.656 5.833
H -0.957 1.209 0.453
H 2.060 -0.779 -4.411
H 1.248 -1.759 -2.063
C 0.043 0.438 3.769
C 1.178 -0.743 -1.668
H -2.355 -0.658 1.994
H 1.615 -0.780 -0.668
H -0.355 0.755 -1.613
H 0.020 -1.761 -4.155
N -1.804 1.286 2.661
H 1.850 1.242 -2.132
H -1.446 -1.977 -2.287
C -0.701 -0.955 -4.011
H 1.740 0.327 5.074
H -2.182 -0.404 -2.556
C -0.790 -0.754 -0.162
H 2.420 0.939 -4.488
C -0.365 -0.725 2.938
C 0.580 2.098 5.095
C -0.799 1.487 3.636
C -1.472 -0.027 2.070
H 0.398 -1.134 2.280
C -0.303 -0.333 -1.536
O -0.962 -1.927 0.145
H 3.076 0.002 -2.327
C 1.788 0.196 -4.001
N 0.948 0.833 4.725
C -1.235 -0.947 -2.583
H -2.737 1.305 3.048
C 2.019 0.226 -2.498
N -0.975 0.244 0.733
N -0.485 2.534 4.446
S 0.108 0.568 -4.556

O=C(N[C@H]1Cc2[nH]cnc2N1)[C@@H]1CCCSCC1, C12H18N4OS:

Vibrational wavenumbers, cm⁻¹: 13, 24, 52, 53, 86, 144, 156, 168, 189, 204, 234, 264, 274, 290, 345, 369, 376, 449, 463, 474, 490, 508, 536, 644, 649, 672, 683, 701, 725, 736, 767, 768, 780, 799, 831, 844, 869, 901, 935, 954, 968, 986, 988, 1022, 1034, 1046, 1055, 1091, 1100, 1114, 1138, 1141, 1165, 1187, 1214, 1226, 1237, 1245, 1248, 1272, 1291, 1313, 1323, 1334, 1348, 1360, 1362, 1375, 1381, 1384, 1394, 1412, 1436, 1462, 1469, 1474, 1485, 1492, 1496, 1500, 1520, 1539, 1657, 1721, 3019, 3032, 3034, 3034, 3044, 3045, 3049, 3065, 3077, 3084, 3095, 3098, 3107, 3118, 3266, 3544, 3640, 3683
Zero-point energy: 8.274 eV
Entropy at 298.15 K (vibrations below 60 cm^-1 counted as 60): 544.4 J/(mol K)
Rotational constants (GHz): 0.897, 0.150, 0.149

36
C12H18N4OS
H -0.544 1.858 -1.942
H -1.566 -1.922 6.221
H 3.417 3.193 -2.797
H 0.984 3.443 -2.753
H -3.085 1.000 2.521
C -0.515 -0.246 -0.662
C 1.432 2.598 -2.222
H -2.880 -0.019 0.514
C 0.428 1.444 -2.215
C -1.894 -1.703 3.027
H -0.249 0.756 1.123
H 1.597 2.925 -1.193
C -1.711 -1.591 5.208
H -1.324 -2.301 0.994
H 3.413 -1.266 -2.867
O -1.266 -0.952 -1.322
C -2.082 -0.266 1.211
C 2.733 -0.426 -2.734
C -2.105 -1.797 1.558
C 1.588 -0.834 -1.813
H -3.061 -2.252 1.292
H 2.648 2.099 -3.938
H 1.985 -1.431 -0.989
N -2.198 0.521 2.456
S 3.742 0.962 -2.162
N -0.813 0.100 0.612
C 0.778 0.320 -1.220
C 2.776 2.315 -2.876
C -2.015 -0.435 3.483
N -1.902 -0.338 4.836
H -1.535 -3.451 4.213
N -1.696 -2.463 4.154
H 2.363 -0.158 -3.724
H 0.304 1.028 -3.218
H 1.349 0.764 -0.401
H 0.905 -1.475 -2.374